Relaxed molecules: computed positions (Å); atoms in no particular order

{"atoms": ["C", "Si", "H", "H", "Cl", "H", "C", "C", "C", "H", "C", "H", "H", "H", "C", "H", "C", "H", "C", "C", "H", "C", "H"],
 "positions": [[1.106, 0.747, 0.568], [-1.599, 0.852, -0.324], [1.339, 1.329, -4.032], [-1.258, 2.06, -1.099], [3.102, -0.482, 3.794], [-2.352, -1.407, -0.898], [0.511, -0.358, 3.052], [-0.234, 0.504, 0.899], [1.827, -0.104, 2.687], [3.167, 0.639, 1.191], [0.216, -0.226, -2.822], [-1.53, -0.245, 2.449], [0.294, -0.784, 4.02], [1.354, 1.173, -0.396], [-0.506, -0.052, 2.155], [-0.75, -2.068, -2.66], [0.812, 0.605, -3.461], [-2.505, -0.335, -2.277], [2.137, 0.448, 1.451], [-0.535, -1.203, -2.033], [0.102, -1.553, -1.219], [-1.839, -0.624, -1.461], [-2.857, 1.083, 0.42]]}

Bonds of each atom but hydrogen, with their lengths:
C1: C8 1.402, H14 1.083, C19 1.390
Si2: H4 1.475, C8 1.865, C22 1.879, H23 1.480
Cl5: C9 1.730
C7: C9 1.389, H13 1.080, C15 1.390
C8: C1 1.402, Si2 1.865, C15 1.400
C9: Cl5 1.730, C7 1.389, C19 1.389
C11: C17 1.206, C20 1.463
C15: C7 1.390, C8 1.400, H12 1.083
C17: H3 1.062, C11 1.206
C19: C1 1.390, C9 1.389, H10 1.079
C20: C11 1.463, H16 1.090, H21 1.091, C22 1.537
C22: Si2 1.879, H6 1.092, H18 1.092, C20 1.537

Triple bond: C11#C17
Aromatic bonds: C1:C8, C1:C19, C7:C9, C7:C15, C8:C15, C9:C19

SMILES: C#CCC[SiH2]c1ccc(Cl)cc1

Atoms in the order of the SMILES: C17, C11, C20, C22, Si2, C8, C15, C7, C9, Cl5, C19, C1

---

{"atoms": ["H", "O", "H", "H", "C", "H", "C", "H", "O", "H", "H", "O", "C", "H", "H", "H", "C", "H", "C", "S", "H", "C"],
 "positions": [[2.025, 2.059, -0.903], [-1.02, -1.817, 0.27], [-0.651, -0.334, 1.67], [0.895, 1.56, -2.162], [-1.516, 0.896, -0.683], [-1.109, 0.153, -1.366], [1.639, -0.058, -0.949], [-2.701, 0.925, 1.123], [2.998, 0.483, 0.966], [-2.114, -1.292, 1.949], [2.39, -1.535, 1.781], [1.911, -1.473, 0.944], [2.257, -0.275, 0.405], [-2.167, 1.558, -1.251], [-0.164, -2.117, 0.582], [-3.16, -0.305, -0.045], [-1.491, -0.829, 1.18], [0.813, -0.75, -1.087], [-2.305, 0.193, 0.415], [-0.136, 1.876, -0.017], [2.408, -0.308, -1.686], [1.201, 1.386, -1.133]]}

Bonds of each atom but hydrogen, with their lengths:
O2: H15 0.959, C17 1.423
C5: H6 1.088, H14 1.088, C19 1.524, S20 1.819
C7: C13 1.504, H18 1.086, H21 1.094, C22 1.520
O9: C13 1.199
O12: H11 0.966, C13 1.358
C13: C7 1.504, O9 1.199, O12 1.358
C17: O2 1.423, H3 1.091, H10 1.093, C19 1.514
C19: C5 1.524, H8 1.093, H16 1.091, C17 1.514
S20: C5 1.819, C22 1.809
C22: H1 1.088, H4 1.088, C7 1.520, S20 1.809

Double bond: O9=C13

SMILES: O=C(O)CCSCCCO

Atoms in the order of the SMILES: O9, C13, O12, C7, C22, S20, C5, C19, C17, O2